Computed positions (pm), a molecule relaxed and distorted. Atoms in the order of the SMILES, hydrogens last

# S=CC1CCC1

Relaxed:
14
positions
S 243.5 -37.0 -231.1
C 155.6 23.8 -109.9
C 31.5 -34.3 -53.6
C 25.1 -52.6 100.6
C -121.7 -5.7 96.2
C -91.4 59.9 -40.0
H 187.6 116.6 -62.1
H 5.5 -126.2 -105.6
H 47.6 -151.6 139.4
H 88.7 20.7 150.4
H -156.8 58.3 176.6
H -189.8 -89.9 85.4
H -59.2 163.4 -27.9
H -166.4 54.7 -118.5

1068 zJ higher:
14
positions
S 236.9 -47.9 -238.8
C 165.4 -6.0 -116.9
C 18.1 -28.9 -64.1
C 11.6 -27.1 95.2
C -117.2 -3.6 98.5
C -105.5 45.6 -48.9
H 191.9 110.7 -64.2
H 13.5 -118.5 -110.7
H 28.9 -159.3 110.3
H 79.5 23.7 155.7
H -144.7 65.6 172.1
H -177.9 -102.3 77.4
H -40.3 148.6 -14.6
H -174.6 54.0 -104.9